Calculated positions (Å) and forces (eV/Å, ±0.009), distorted molecules. Atoms in the order of the SMILES, hydrogens last

## CC#CC=C=CCS

Energy above the relaxed shape: 0.866 eV

C1: at (2.027, 1.884, 2.587); force (-3.251, 5.243, -1.932)
C2: at (1.581, 0.914, 1.686); force (0.070, -2.081, -0.703)
C3: at (1.298, -0.029, 0.984); force (-0.063, 0.037, -0.060)
C4: at (0.988, -1.165, 0.179); force (-0.071, 0.053, -0.054)
C5: at (0.180, -1.117, -0.859); force (-0.024, -0.008, -0.039)
C6: at (-0.638, -1.072, -1.877); force (0.009, -0.006, -0.005)
C7: at (-2.116, -1.284, -1.742); force (-0.009, 0.006, 0.009)
S8: at (-3.067, 0.189, -2.226); force (0.006, 0.004, 0.016)
H9: at (1.365, 2.942, 2.203); force (1.638, -2.517, 0.995)
H10: at (1.671, 1.863, 3.564); force (-0.168, -0.687, 1.744)
H11: at (2.980, 2.284, 2.460); force (1.847, -0.041, 0.025)
H12: at (1.448, -2.110, 0.442); force (0.013, 0.000, 0.013)
H13: at (-0.257, -0.841, -2.865); force (0.001, 0.001, 0.010)
H14: at (-2.375, -1.579, -0.729); force (-0.001, 0.000, -0.006)
H15: at (-2.457, -2.062, -2.425); force (0.008, -0.004, -0.001)
H16: at (-2.521, 1.007, -1.319); force (-0.005, -0.001, -0.012)

Bond to hydrogen, length, relaxed length, force on H away from its neighbour:
C1–H9 1.306 1.089 -3.162
C1–H10 1.040 1.088 1.710
C1–H11 1.041 1.088 1.672
C4–H12 1.083 1.083 0.009
C6–H13 1.084 1.084 -0.009
C7–H14 1.086 1.086 -0.005
C7–H15 1.090 1.090 0.001
S8–H16 1.338 1.338 -0.011

## CC[C@H](C=O)/C=C/NC(C)=O

Energy above the relaxed shape: 10.749 eV

C1: at (0.568, -1.773, -2.244); force (-2.968, -1.622, -3.794)
C2: at (-0.348, -0.714, -2.799); force (3.266, 5.788, 2.803)
C3: at (-1.219, -0.066, -1.613); force (4.088, -5.657, 7.327)
C4: at (-2.263, 0.685, -1.983); force (0.533, 11.970, -0.246)
O5: at (-2.160, 2.258, -1.998); force (-0.752, -7.751, 0.676)
C6: at (-0.455, 0.536, -0.332); force (0.007, 1.551, -4.784)
C7: at (-0.123, 0.060, 0.836); force (-6.327, -7.784, -4.254)
N8: at (0.524, 0.570, 1.736); force (6.820, 9.609, 2.838)
C9: at (0.692, 0.049, 3.035); force (12.327, 23.782, -6.163)
C10: at (1.503, 0.943, 3.994); force (4.884, -4.656, -2.572)
O11: at (0.250, -0.828, 3.312); force (-12.029, -24.342, 7.688)
H12: at (-0.178, -2.469, -1.946); force (-0.356, -1.353, 0.729)
H13: at (1.105, -2.308, -3.048); force (0.370, 0.676, 0.693)
H14: at (1.028, -1.472, -1.402); force (2.192, 1.081, 2.342)
H15: at (0.462, 0.349, -3.099); force (-2.927, -3.099, 0.004)
H16: at (-1.197, -0.948, -3.338); force (-0.548, -0.935, -2.725)
H17: at (-1.744, -1.114, -1.028); force (1.031, 2.331, -1.735)
H18: at (-2.760, 0.435, -2.792); force (-3.455, -1.284, -3.381)
H19: at (0.007, 1.502, -0.617); force (-0.332, -0.246, 0.265)
H20: at (-0.519, -0.920, 1.194); force (-0.069, 0.313, -0.794)
H21: at (0.877, 1.583, 1.233); force (-0.478, -3.098, 3.147)
H22: at (1.733, 1.854, 3.695); force (0.423, 4.294, -1.571)
H23: at (2.667, 0.533, 4.269); force (-3.120, 0.405, -1.179)
H24: at (1.105, 0.913, 4.882); force (-2.580, 0.027, 4.687)

Bond to hydrogen, length, relaxed length, force on H away from its neighbour:
C1–H12 1.063 1.091 1.340
C1–H13 1.105 1.088 -0.652
C1–H14 1.006 1.089 3.287
C2–H15 1.370 1.092 -4.137
C2–H16 1.033 1.094 2.085
C3–H17 1.310 1.096 -3.053
C4–H18 0.982 1.107 4.862
C6–H19 1.108 1.084 -0.421
C7–H20 1.116 1.080 -0.505
N8–H21 1.185 1.003 -4.127
C10–H22 0.986 1.087 4.542
C10–H23 1.264 1.089 -3.260
C10–H24 0.974 1.086 5.329

## CC(=O)CC[C@](O)(C#N)CN

Energy above the relaxed shape: 3.836 eV

C1: at (3.894, 0.563, 0.668); force (-7.993, -4.411, -6.408)
C2: at (2.407, -0.249, 0.904); force (4.569, -0.882, 4.556)
O3: at (2.329, -1.095, 1.806); force (0.353, 0.938, -1.727)
C4: at (1.291, 0.243, 0.240); force (-0.674, -0.072, -5.720)
C5: at (-0.002, -0.382, 0.439); force (0.950, -2.799, -0.351)
C6: at (-1.178, -0.055, -0.313); force (2.332, 3.261, -4.788)
O7: at (-0.699, -0.298, -1.797); force (-2.731, 1.114, 2.418)
C8: at (-1.362, 1.437, -0.132); force (-2.033, 5.038, -0.774)
N9: at (-1.655, 2.620, -0.104); force (1.505, -5.484, 0.070)
C10: at (-2.426, -0.756, -0.085); force (-0.589, -3.341, 0.082)
N11: at (-3.498, -0.392, -1.004); force (4.469, 2.581, 0.379)
H12: at (4.129, 0.349, -0.363); force (-0.023, 0.347, -0.638)
H13: at (3.721, 1.484, 0.790); force (-0.771, 6.885, 1.349)
H14: at (4.509, 0.067, 1.132); force (6.293, -4.319, 5.646)
H15: at (1.584, 0.114, -0.872); force (-0.516, 0.204, 1.217)
H16: at (1.259, 1.254, 0.294); force (0.029, 3.374, 0.447)
H17: at (0.210, -1.404, 0.260); force (-0.239, -1.444, 0.081)
H18: at (-0.277, -0.297, 1.392); force (-0.800, 0.110, 4.292)
H19: at (-1.594, -0.096, -2.156); force (0.848, -0.406, -0.727)
H20: at (-2.653, -0.613, 0.956); force (-0.468, -0.021, 0.705)
H21: at (-2.138, -1.864, -0.210); force (-0.728, 1.487, 0.105)
H22: at (-3.869, 0.474, -0.714); force (-0.758, 0.906, 0.109)
H23: at (-4.153, -1.045, -1.111); force (-3.028, -3.066, -0.324)

Bond to hydrogen, length, relaxed length, force on H away from its neighbour:
C1–H12 1.079 1.089 0.536
C1–H13 0.945 1.090 7.025
C1–H14 0.916 1.085 9.421
C4–H15 1.157 1.091 -1.323
C4–H16 1.013 1.094 3.390
C5–H17 1.059 1.090 1.332
C5–H18 0.996 1.090 4.339
O7–H19 0.985 0.968 -0.589
C10–H20 1.075 1.093 0.779
C10–H21 1.152 1.089 -1.624
N11–H22 0.986 1.011 1.113
N11–H23 0.931 1.008 4.318

## O=CCOS(=O)(=O)O

Energy above the relaxed shape: 5.126 eV

O1: at (-1.481, 0.683, -0.944); force (-1.859, -3.408, -0.279)
C2: at (-0.539, 1.325, -0.636); force (-7.347, 5.571, -3.266)
C3: at (0.661, 1.087, -0.203); force (9.510, -6.652, -5.764)
O4: at (1.040, -0.514, -0.345); force (-1.236, 1.712, 3.071)
S5: at (0.364, -1.279, 0.998); force (0.447, -11.189, -15.594)
O6: at (1.026, -2.455, 1.280); force (2.012, -1.071, 1.125)
O7: at (-0.165, -0.396, 1.743); force (-5.504, 11.631, 10.921)
O8: at (-1.171, -2.005, 0.143); force (1.650, 4.395, -0.205)
H9: at (-0.813, 2.393, -0.870); force (1.362, 0.268, 0.721)
H10: at (1.540, 1.407, -1.002); force (-2.531, -0.352, 1.614)
H11: at (0.999, 1.429, 0.622); force (1.752, 2.192, 5.890)
H12: at (-1.600, -1.120, -0.343); force (1.745, -3.098, 1.766)

Bond to hydrogen, length, relaxed length, force on H away from its neighbour:
C2–H9 1.127 1.101 -0.227
C3–H10 1.230 1.089 -2.948
C3–H11 0.955 1.092 6.494
O8–H12 1.097 0.981 -3.964